Computed bond dissociation enthalpies of CC(C)(CN)CC(N)=O (gas phase, 298.15 K, ±2 kJ/mol)

| bond | radicals formed | bond dissociation enthalpy (kJ/mol) |
| --- | --- | --- |
| C-C | C[C](C)CC(N)=O + [CH2]N | 343.8 |
| C-C | [CH3] + C[C](CN)CC(N)=O | 361.7 |
| C-C | C[C](C)CN + [CH2]C(N)=O | 362.1 |
| C-N | [CH2]C(C)(C)CC(N)=O + [NH2] | 375.7 |
| C-C | [CH2]C(C)(C)CN + N[C]=O | 376.5 |
| C-H | CC(C)([CH]N)CC(N)=O + [H] | 392.6 |
| C-H | CC(C)([CH]C(N)=O)CN + [H] | 407.1 |
| N-H | CC(C)(C[NH])CC(N)=O + [H] | 419.1 |
| C-N | CC(C)(CN)C[C]=O + [NH2] | 420.4 |
| C-H | [CH2]C(C)(CN)CC(N)=O + [H] | 428.9 |
| N-H | CC(C)(CN)CC([NH])=O + [H] | 474.6 |